# Heats of reaction (calculated, isolated molecules, 298.15 K, ±0.9 kcal/mol)

reaction	reaction enthalpy (kcal/mol)
COC(=O)c1cc2c(ncn2C(N)=O)nn1 + chlorine, ClCl = COC(=O)c1cc2c(nn1)nc(Cl)n2C(N)=O + hydrogen chloride, Cl	-24.9
COC(=O)c1cc2c(ncn2C(N)=O)nn1 + chlorine, ClCl = COC(=O)c1nnc2ncn(C(N)=O)c2c1Cl + hydrogen chloride, Cl	-20.1
COC(=O)c1cc2c(ncn2C(N)=O)nn1 + water, O = methanol, CO + NC(=O)n1cnc2nnc(C(=O)O)cc21	1.4
COC(=O)c1cc2c(ncn2C(N)=O)nn1 + nitric acid, O[N+](=O)[O-] = COC(=O)c1nnc2ncn(C(N)=O)c2c1[N+](=O)[O-] + water, O	-16.5
O=C1OC(Cc2ccccc2)CC1CO = O=CC1CC(Cc2ccccc2)OC1=O + hydrogen, [H][H]	19.8
O=C1OC(Cc2ccccc2)CC1CO + chlorine, ClCl = O=C1OC(Cc2ccccc2)CC1C(O)Cl + hydrogen chloride, Cl	-33.2
O=C1OC(Cc2ccccc2)CC1CO + chlorine, ClCl = O=C1OC(Cc2cccc(Cl)c2)CC1CO + hydrogen chloride, Cl	-29.1
O=C1OC(Cc2ccccc2)CC1CO + nitric acid, O[N+](=O)[O-] = O=C1OC(Cc2ccccc2[N+](=O)[O-])CC1CO + water, O	-27.0
NCc1ccnc(C(=O)O)c1 + nitric acid, O[N+](=O)[O-] = NCc1ccnc(C(=O)O)c1[N+](=O)[O-] + water, O	-20.3
NCc1ccnc(C(=O)O)c1 + chlorine, ClCl = NC(Cl)c1ccnc(C(=O)O)c1 + hydrogen chloride, Cl	-32.2
NCc1ccnc(C(=O)O)c1 + chlorine, ClCl = NCc1cc(Cl)nc(C(=O)O)c1 + hydrogen chloride, Cl	-29.9
NCc1ccnc(C(=O)O)c1 + chlorine, ClCl = NCc1ccnc(C(=O)O)c1Cl + hydrogen chloride, Cl	-22.9